Distorted molecules, calculated forces (eV/Å, ±0.009) and positions (Å). Atoms in the order of the SMILES, hydrogens last

C=C(C)[C@H](N)CC(N)=O:

Energy above the relaxed shape: 6.083 eV

| atom | Fx (eV/Å) | Fy (eV/Å) | Fz (eV/Å) | x (Å) | y (Å) | z (Å) |
| --- | --- | --- | --- | --- | --- | --- |
| C1 | -4.806 | -0.895 | 7.269 | 1.234 | -1.428 | 0.804 |
| C2 | 0.353 | -5.441 | 9.869 | 0.002 | -1.021 | 0.456 |
| C3 | 2.833 | 7.731 | -5.107 | -1.281 | -1.270 | 1.512 |
| C4 | -0.867 | 2.534 | -10.930 | -0.362 | -0.584 | -0.710 |
| N5 | -2.955 | 1.268 | -2.437 | 0.898 | -0.548 | -1.685 |
| C6 | -5.900 | 5.626 | 0.257 | -0.731 | 0.844 | -0.732 |
| C7 | 7.035 | -11.413 | -13.067 | -0.020 | 2.000 | 0.193 |
| N8 | 3.725 | 1.762 | 1.485 | 1.257 | 2.042 | -0.315 |
| O9 | -6.706 | 8.869 | 11.669 | -0.440 | 2.594 | 0.982 |
| H10 | 0.291 | 0.886 | -3.960 | 1.293 | -1.790 | 2.038 |
| H11 | 4.047 | 0.186 | -2.670 | 2.020 | -1.433 | 0.226 |
| H12 | 0.497 | -1.903 | -0.147 | -1.418 | -0.075 | 1.756 |
| H13 | -1.959 | -1.573 | -1.207 | -2.236 | -1.230 | 1.127 |
| H14 | 1.167 | -2.682 | 4.862 | -1.080 | -1.516 | 2.426 |
| H15 | 1.173 | 0.873 | 0.690 | -1.208 | -1.204 | -1.194 |
| H16 | 0.752 | -1.803 | 0.023 | 1.185 | -1.479 | -1.796 |
| H17 | 1.015 | -0.264 | 3.197 | 0.491 | -0.356 | -2.724 |
| H18 | 1.289 | -1.923 | 1.223 | -0.931 | 1.448 | -1.734 |
| H19 | 2.172 | -1.054 | 0.014 | -1.882 | 1.041 | -0.424 |
| H20 | -2.100 | -0.274 | -0.805 | 2.059 | 2.455 | 0.260 |
| H21 | -1.055 | -0.511 | -0.228 | 1.685 | 1.325 | -0.879 |

COc1cccc(/C=C/[SiH3])c1:

Energy above the relaxed shape: 7.493 eV

| atom | Fx (eV/Å) | Fy (eV/Å) | Fz (eV/Å) | x (Å) | y (Å) | z (Å) |
| --- | --- | --- | --- | --- | --- | --- |
| C1 | 0.650 | -10.843 | -0.392 | -0.512 | 3.400 | -0.351 |
| O2 | -2.292 | 1.815 | 4.571 | 0.170 | 2.740 | -1.650 |
| C3 | 2.228 | -2.991 | -2.442 | 0.367 | 1.459 | -1.435 |
| C4 | 4.156 | -0.278 | -3.829 | 1.105 | 0.882 | -2.452 |
| C5 | 2.623 | 3.692 | -5.530 | 1.448 | -0.491 | -2.353 |
| C6 | 7.373 | -10.016 | -8.998 | 1.027 | -1.192 | -1.327 |
| C7 | -4.839 | 7.269 | 6.172 | 0.333 | -0.851 | -0.410 |
| C8 | -5.635 | -5.540 | 7.152 | 0.004 | -1.595 | 0.642 |
| C9 | 2.671 | 3.722 | -1.711 | -0.924 | -1.380 | 1.721 |
| Si10 | -0.281 | 0.709 | 1.025 | -1.240 | -2.536 | 3.106 |
| C11 | -5.887 | 7.459 | 5.517 | 0.145 | 0.499 | -0.488 |
| H12 | -1.438 | -1.572 | 0.206 | -1.525 | 3.143 | -0.307 |
| H13 | 1.848 | -0.207 | 2.072 | -0.043 | 3.234 | 0.532 |
| H14 | -0.099 | 12.877 | -4.671 | -0.596 | 4.183 | -0.734 |
| H15 | -2.492 | -1.823 | 2.503 | 1.764 | 1.552 | -3.320 |
| H16 | -1.750 | 0.837 | 1.986 | 2.165 | -0.929 | -3.187 |
| H17 | -0.093 | 0.253 | 0.576 | 1.311 | -2.254 | -1.451 |
| H18 | 1.129 | 1.108 | -0.695 | 0.039 | -2.723 | 0.607 |
| H19 | -0.008 | -2.166 | -0.293 | -1.139 | -0.236 | 1.895 |
| H20 | 0.172 | -0.530 | -1.363 | -0.741 | -2.059 | 4.517 |
| H21 | 0.035 | -0.353 | 0.428 | -0.754 | -3.810 | 2.565 |
| H22 | -0.130 | -0.366 | -0.294 | -2.680 | -2.490 | 3.431 |
| H23 | 2.063 | -3.057 | -1.991 | -0.589 | 1.237 | 0.422 |

FC(F)(F)c1ccc(CC#CBr)cc1:

Energy above the relaxed shape: 1.415 eV

| atom | Fx (eV/Å) | Fy (eV/Å) | Fz (eV/Å) | x (Å) | y (Å) | z (Å) |
| --- | --- | --- | --- | --- | --- | --- |
| F1 | -0.505 | 0.285 | -0.277 | 0.143 | -1.895 | 3.701 |
| C2 | -0.449 | -2.856 | -2.104 | -0.841 | -1.432 | 2.916 |
| F3 | -0.690 | 0.716 | 1.015 | -1.583 | -0.613 | 3.576 |
| F4 | 1.522 | 2.035 | 0.776 | -1.664 | -2.587 | 2.597 |
| C5 | 0.419 | -1.852 | -0.327 | -0.349 | -0.838 | 1.611 |
| C6 | -0.523 | 1.853 | 1.811 | -0.075 | 0.506 | 1.552 |
| C7 | 1.199 | 0.455 | -2.403 | 0.435 | 1.123 | 0.457 |
| C8 | -0.349 | 1.740 | -0.341 | 0.728 | 0.320 | -0.691 |
| C9 | -1.708 | 4.322 | -0.555 | 1.243 | 0.915 | -1.961 |
| C10 | 8.211 | -3.664 | 6.862 | 0.136 | 1.473 | -2.937 |
| C11 | -6.464 | 2.412 | -4.859 | -0.773 | 1.737 | -3.565 |
| Br12 | -0.361 | 0.012 | -0.189 | -2.029 | 2.406 | -4.640 |
| C13 | -1.071 | -3.942 | 2.761 | 0.417 | -0.981 | -0.709 |
| C14 | 1.017 | 5.795 | -1.135 | -0.078 | -1.647 | 0.504 |
| H15 | 0.161 | -0.327 | -0.347 | -0.319 | 1.126 | 2.425 |
| H16 | -0.452 | -1.255 | 0.606 | 0.673 | 2.217 | 0.347 |
| H17 | -0.268 | -0.976 | -0.366 | 1.822 | 1.844 | -1.685 |
| H18 | 1.033 | -1.290 | -0.661 | 1.860 | 0.311 | -2.542 |
| H19 | 0.162 | 0.637 | -0.292 | 0.558 | -1.687 | -1.522 |
| H20 | -0.884 | -4.097 | 0.029 | -0.322 | -2.604 | 0.463 |

N#C[C@](N)(Br)Cc1ccc(F)cc1:

Energy above the relaxed shape: 10.254 eV

| atom | Fx (eV/Å) | Fy (eV/Å) | Fz (eV/Å) | x (Å) | y (Å) | z (Å) |
| --- | --- | --- | --- | --- | --- | --- |
| N1 | 8.768 | 4.765 | 1.316 | -3.834 | -2.665 | -0.683 |
| C2 | -11.060 | -7.014 | -1.241 | -2.692 | -2.070 | -0.460 |
| C3 | -4.565 | 8.742 | 0.449 | -1.526 | -1.575 | 0.111 |
| N4 | 11.764 | -9.964 | 4.383 | -0.444 | -2.149 | -0.041 |
| Br5 | -0.069 | -0.408 | -0.580 | -2.001 | -0.962 | 2.108 |
| C6 | 4.771 | -0.290 | 1.896 | -1.421 | -0.200 | -0.716 |
| C7 | -0.605 | -2.078 | -4.373 | -0.053 | 0.589 | -0.163 |
| C8 | -2.114 | -3.620 | -1.293 | -0.018 | 1.645 | 0.720 |
| C9 | 1.555 | -8.220 | -5.964 | 1.190 | 2.212 | 1.156 |
| C10 | 0.023 | -0.219 | -2.450 | 2.342 | 1.835 | 0.549 |
| F11 | -2.693 | -2.969 | 0.046 | 3.495 | 2.738 | 0.556 |
| C12 | 20.999 | 10.264 | 4.778 | 2.143 | 0.716 | -0.524 |
| C13 | -15.339 | -5.817 | -1.894 | 1.212 | 0.215 | -0.992 |
| H14 | -4.939 | 0.310 | -1.985 | 0.692 | -1.871 | 0.431 |
| H15 | 0.036 | 2.817 | -2.865 | -0.486 | -3.145 | 0.632 |
| H16 | -2.613 | 1.747 | 0.088 | -2.219 | 0.361 | -0.440 |
| H17 | -0.091 | 0.799 | 0.505 | -1.323 | -0.549 | -1.761 |
| H18 | 1.064 | 1.124 | 0.908 | -1.077 | 1.755 | 1.014 |
| H19 | -0.792 | 10.302 | 6.452 | 1.058 | 2.979 | 1.586 |
| H20 | -2.871 | 0.370 | 2.849 | 3.262 | 0.584 | -1.304 |
| H21 | -1.229 | -0.642 | -1.023 | 1.417 | -0.544 | -1.696 |

c1cc(-c2ccno2)ccn1:

Energy above the relaxed shape: 1.050 eV

| atom | Fx (eV/Å) | Fy (eV/Å) | Fz (eV/Å) | x (Å) | y (Å) | z (Å) |
| --- | --- | --- | --- | --- | --- | --- |
| C1 | -2.230 | 3.753 | -0.359 | -2.562 | -0.592 | -0.221 |
| C2 | -0.408 | -2.198 | -0.284 | -1.209 | -0.796 | -0.278 |
| C3 | 0.940 | -0.686 | -0.350 | -0.306 | 0.198 | 0.034 |
| C4 | -0.351 | 0.822 | 0.101 | 1.114 | -0.126 | 0.012 |
| C5 | 2.312 | 4.777 | 1.382 | 1.850 | -1.238 | -0.254 |
| C6 | -2.154 | 2.593 | 0.765 | 3.199 | -0.784 | -0.072 |
| N7 | 0.636 | -1.902 | -0.625 | 3.211 | 0.523 | 0.293 |
| O8 | 0.260 | -0.649 | -0.042 | 1.900 | 0.925 | 0.322 |
| C9 | 1.259 | 1.556 | 0.908 | -0.779 | 1.441 | 0.312 |
| C10 | -3.395 | 1.172 | 0.030 | -2.142 | 1.615 | 0.298 |
| N11 | 4.130 | -3.183 | 0.036 | -3.158 | 0.751 | 0.018 |
| H12 | 0.396 | -0.571 | 0.170 | -3.352 | -1.258 | -0.528 |
| H13 | -0.598 | 0.770 | 0.265 | -0.799 | -1.794 | -0.551 |
| H14 | -1.535 | -4.444 | -1.267 | 1.507 | -2.113 | -0.510 |
| H15 | 1.198 | -0.694 | -0.159 | 4.105 | -1.293 | -0.132 |
| H16 | -1.110 | -1.115 | -0.522 | -0.080 | 2.280 | 0.612 |
| H17 | 0.651 | 0.000 | -0.051 | -2.591 | 2.586 | 0.532 |

C#CC/N=C\C=C\c1ccncc1:

Energy above the relaxed shape: 8.985 eV

| atom | Fx (eV/Å) | Fy (eV/Å) | Fz (eV/Å) | x (Å) | y (Å) | z (Å) |
| --- | --- | --- | --- | --- | --- | --- |
| C1 | 0.059 | -2.598 | -0.158 | 3.919 | 0.025 | 1.062 |
| C2 | 2.711 | -3.570 | -0.159 | 3.265 | 1.040 | 0.985 |
| C3 | -0.752 | 7.309 | -1.410 | 2.704 | 2.260 | 0.857 |
| N4 | -5.138 | -2.403 | -0.745 | 1.746 | 2.490 | 1.915 |
| C5 | 6.481 | 0.956 | -3.239 | 0.535 | 1.854 | 1.691 |
| C6 | 1.884 | -0.563 | -0.870 | 0.111 | 0.965 | 0.598 |
| C7 | 1.123 | -2.177 | -3.784 | -1.030 | 0.246 | 0.708 |
| C8 | 2.950 | 0.439 | -4.250 | -1.508 | -0.867 | -0.236 |
| C9 | 8.121 | 14.763 | 13.807 | -2.895 | -1.492 | -0.338 |
| C10 | -4.809 | -9.984 | -11.678 | -3.200 | -2.237 | -1.175 |
| N11 | 4.953 | -1.129 | -2.876 | -2.440 | -2.630 | -2.239 |
| C12 | -14.403 | 5.929 | 18.634 | -1.045 | -2.324 | -2.452 |
| C13 | -7.565 | -5.110 | 1.475 | -0.510 | -1.081 | -1.400 |
| H14 | -0.381 | 2.285 | 0.174 | 4.230 | -1.065 | 1.044 |
| H15 | 1.416 | -0.524 | 2.417 | 2.204 | 2.479 | -0.235 |
| H16 | -1.481 | -2.750 | -1.480 | 3.479 | 3.217 | 1.140 |
| H17 | -3.673 | 0.826 | 3.999 | -0.110 | 2.002 | 2.401 |
| H18 | -1.302 | 0.646 | 1.544 | 0.854 | 0.721 | -0.248 |
| H19 | -2.637 | 0.978 | 3.376 | -1.682 | 0.483 | 1.414 |
| H20 | -0.527 | -1.453 | -0.232 | -3.489 | -0.870 | 0.360 |
| H21 | 0.519 | -0.604 | -0.896 | -4.261 | -2.526 | -1.135 |
| H22 | 9.576 | -1.981 | -13.509 | -0.495 | -2.347 | -3.101 |
| H23 | 2.874 | 0.716 | -0.137 | 0.453 | -0.895 | -1.141 |

C=CCC[C@](N)(O)c1ccc(Cl)cc1:

Energy above the relaxed shape: 0.502 eV

| atom | Fx (eV/Å) | Fy (eV/Å) | Fz (eV/Å) | x (Å) | y (Å) | z (Å) |
| --- | --- | --- | --- | --- | --- | --- |
| C1 | 0.436 | 0.561 | -1.746 | 1.846 | 0.420 | 2.525 |
| C2 | 0.746 | 1.992 | 4.789 | 2.132 | 1.041 | 1.338 |
| C3 | 0.187 | -1.399 | -2.744 | 2.024 | 0.517 | 0.032 |
| C4 | -1.138 | 0.909 | -2.050 | 1.093 | 1.278 | -0.877 |
| C5 | 0.987 | -2.134 | 1.101 | -0.428 | 1.246 | -0.544 |
| N6 | 0.001 | 0.255 | -0.812 | -1.155 | 1.892 | -1.556 |
| O7 | 0.576 | 0.386 | 1.265 | -0.661 | 1.875 | 0.690 |
| C8 | 0.102 | 1.975 | -0.943 | -0.885 | -0.256 | -0.431 |
| C9 | 0.759 | 0.549 | -1.284 | -0.911 | -1.015 | -1.586 |
| C10 | -0.225 | -0.086 | 0.063 | -1.275 | -2.338 | -1.545 |
| C11 | -0.244 | -0.500 | 1.178 | -1.665 | -2.885 | -0.341 |
| Cl12 | 0.055 | 0.193 | -0.029 | -2.132 | -4.567 | -0.284 |
| C13 | 0.399 | 0.956 | -1.642 | -1.686 | -2.142 | 0.844 |
| C14 | 0.013 | -0.876 | 0.964 | -1.316 | -0.790 | 0.751 |
| H15 | -0.133 | -0.313 | 0.327 | 1.485 | -0.591 | 2.467 |
| H16 | -0.166 | -0.095 | -0.347 | 2.029 | 0.886 | 3.492 |
| H17 | -0.350 | -0.999 | -0.480 | 2.514 | 2.093 | 1.473 |
| H18 | -0.514 | -0.161 | 0.594 | 3.008 | 0.539 | -0.499 |
| H19 | 0.229 | 0.070 | -0.049 | 1.682 | -0.526 | 0.070 |
| H20 | 0.106 | -0.652 | 0.086 | 1.340 | 2.365 | -0.925 |
| H21 | 0.160 | 0.366 | 1.280 | 1.156 | 0.895 | -1.945 |
| H22 | -0.607 | -0.128 | 0.101 | -2.134 | 1.819 | -1.376 |
| H23 | 0.167 | 0.245 | -0.041 | -0.938 | 2.875 | -1.555 |
| H24 | -0.768 | 0.253 | -0.755 | 0.033 | 1.609 | 1.341 |
| H25 | -0.379 | -0.438 | 0.916 | -0.590 | -0.555 | -2.550 |
| H26 | 0.014 | -0.340 | -0.443 | -1.292 | -2.935 | -2.427 |
| H27 | -0.341 | -0.682 | 0.705 | -1.980 | -2.520 | 1.782 |
| H28 | -0.072 | 0.095 | -0.006 | -1.320 | -0.194 | 1.650 |

C/C(=C\Cl)S(C)(=O)=O:

Energy above the relaxed shape: 2.892 eV

| atom | Fx (eV/Å) | Fy (eV/Å) | Fz (eV/Å) | x (Å) | y (Å) | z (Å) |
| --- | --- | --- | --- | --- | --- | --- |
| C1 | -7.286 | 9.006 | 1.578 | -0.052 | -1.525 | 0.964 |
| C2 | 2.516 | 1.704 | -2.868 | 0.192 | -0.691 | -0.189 |
| C3 | 2.026 | -0.383 | -0.415 | 1.061 | -0.944 | -1.174 |
| Cl4 | -0.552 | 0.534 | -0.604 | 2.161 | -2.341 | -0.904 |
| S5 | 6.384 | -3.061 | -6.317 | -0.724 | 0.827 | -0.602 |
| C6 | -3.642 | 4.234 | 3.764 | -0.255 | 1.945 | 0.457 |
| O7 | 0.807 | 0.519 | 1.939 | -0.406 | 1.247 | -1.965 |
| O8 | -9.364 | -1.941 | 2.038 | -1.933 | 0.263 | -0.535 |
| H9 | 4.543 | -6.674 | 1.000 | 0.418 | -2.312 | 1.122 |
| H10 | 1.352 | -0.107 | 0.478 | -1.178 | -1.721 | 0.885 |
| H11 | -0.024 | -2.030 | -1.442 | 0.012 | -0.751 | 1.879 |
| H12 | -0.986 | -0.959 | 1.737 | 1.382 | -0.338 | -2.093 |
| H13 | 0.108 | 0.486 | -1.514 | -0.471 | 1.646 | 1.538 |
| H14 | 3.004 | 0.526 | -0.449 | 0.717 | 2.204 | 0.344 |
| H15 | 1.116 | -1.853 | 1.073 | -0.881 | 2.903 | 0.122 |